Relaxed molecules, calculated positions (Å). Atoms in the order of the SMILES, hydrogens last

Br1: at (-2.687, -1.113, 0.207)
C2: at (-1.387, -1.195, -1.149)
C3: at (-0.305, -0.420, -1.148)
C4: at (0.006, 0.597, -0.115)
C5: at (1.433, 0.813, 0.323)
C6: at (0.462, 0.141, 1.237)
Br7: at (-0.156, 1.068, 2.783)
H8: at (-1.605, -1.920, -1.916)
H9: at (0.385, -0.541, -1.975)
H10: at (-0.628, 1.474, -0.112)
H11: at (1.735, 1.820, 0.567)
H12: at (2.197, 0.191, -0.122)
H13: at (0.550, -0.918, 1.420)

SMILES: Br/C=C\[C@@H]1C[C@H]1Br

C1: at (-2.449, 1.694, 0.177)
C2: at (-1.223, 1.010, -0.356)
O3: at (-1.112, 0.723, -1.531)
C4: at (-0.131, 0.709, 0.649)
C5: at (1.184, 0.258, 0.026)
C6: at (1.226, -1.242, -0.286)
O7: at (0.127, -1.685, -1.021)
S8: at (2.821, -1.534, -1.148)
C9: at (1.225, -2.005, 0.976)
N10: at (1.213, -2.561, 1.990)
H11: at (-2.181, 2.679, 0.560)
H12: at (-2.857, 1.123, 1.012)
H13: at (-3.191, 1.792, -0.608)
H14: at (0.025, 1.609, 1.246)
H15: at (-0.517, -0.042, 1.346)
H16: at (2.012, 0.485, 0.694)
H17: at (1.352, 0.793, -0.910)
H18: at (-0.179, -0.946, -1.568)
H19: at (2.653, -2.858, -1.248)

SMILES: CC(=O)CC[C@@](O)(S)C#N

C1: at (2.481, -0.820, 2.767)
C2: at (1.198, -0.237, 2.236)
O3: at (0.361, 0.222, 2.986)
C4: at (1.011, -0.306, 0.736)
C5: at (-0.298, 0.282, 0.203)
C6: at (-0.181, 1.775, -0.128)
C7: at (0.171, 2.666, 1.053)
O8: at (-0.814, 2.648, 2.064)
C9: at (-0.777, -0.479, -1.011)
C10: at (-2.053, -1.040, -1.036)
C11: at (-2.508, -1.735, -2.153)
C12: at (-1.689, -1.879, -3.265)
C13: at (-0.413, -1.322, -3.255)
C14: at (0.036, -0.627, -2.137)
H15: at (2.515, -1.886, 2.543)
H16: at (3.338, -0.361, 2.273)
H17: at (2.541, -0.668, 3.839)
H18: at (1.087, -1.366, 0.473)
H19: at (1.882, 0.165, 0.271)
H20: at (-1.054, 0.167, 0.982)
H21: at (-1.133, 2.113, -0.540)
H22: at (0.575, 1.909, -0.910)
H23: at (0.244, 3.698, 0.710)
H24: at (1.152, 2.397, 1.463)
H25: at (-0.700, 1.822, 2.549)
H26: at (-2.695, -0.931, -0.171)
H27: at (-3.500, -2.165, -2.152)
H28: at (-2.038, -2.419, -4.134)
H29: at (0.231, -1.428, -4.115)
H30: at (1.030, -0.198, -2.143)

SMILES: CC(=O)C[C@@H](CCO)c1ccccc1

C1: at (-3.094, 2.228, 2.413)
C2: at (-1.821, 2.270, 3.249)
C3: at (-0.850, 1.188, 2.859)
C4: at (0.613, 1.366, 3.094)
C5: at (0.067, 1.426, 1.681)
C6: at (0.361, 0.326, 0.757)
C7: at (0.541, 0.476, -0.562)
C8: at (0.830, -0.593, -1.519)
C9: at (1.182, -1.893, -1.127)
C10: at (1.436, -2.878, -2.064)
C11: at (1.342, -2.559, -3.412)
N12: at (1.612, -3.599, -4.408)
O13: at (1.530, -3.289, -5.588)
O14: at (1.905, -4.714, -4.001)
C15: at (1.007, -1.286, -3.842)
C16: at (0.757, -0.311, -2.889)
H17: at (-3.776, 3.031, 2.688)
H18: at (-3.615, 1.281, 2.552)
H19: at (-2.862, 2.326, 1.353)
H20: at (-1.330, 3.239, 3.131)
H21: at (-2.067, 2.174, 4.308)
H22: at (-1.228, 0.176, 2.946)
H23: at (1.207, 0.503, 3.355)
H24: at (0.942, 2.298, 3.532)
H25: at (0.009, 2.410, 1.232)
H26: at (0.421, -0.663, 1.204)
H27: at (0.454, 1.472, -0.984)
H28: at (1.273, -2.136, -0.078)
H29: at (1.712, -3.879, -1.772)
H30: at (0.949, -1.077, -4.898)
H31: at (0.494, 0.688, -3.208)

SMILES: CC[C@@H]1C[C@H]1/C=C/c1ccc([N+](=O)[O-])cc1

C1: at (-1.244, -2.406, -2.750)
C2: at (-0.795, -1.496, -1.705)
C3: at (-0.447, -0.743, -0.829)
C4: at (-0.022, 0.146, 0.200)
C5: at (-0.857, 0.666, 1.127)
C6: at (-0.344, 1.569, 2.144)
O7: at (-1.003, 2.090, 3.019)
N8: at (1.027, 1.817, 2.047)
C9: at (1.911, 1.309, 1.121)
O10: at (3.092, 1.575, 1.105)
N11: at (1.322, 0.464, 0.206)
H12: at (-1.371, -3.409, -2.349)
H13: at (-0.522, -2.447, -3.562)
H14: at (-2.200, -2.075, -3.152)
H15: at (-1.906, 0.428, 1.132)
H16: at (1.422, 2.439, 2.735)
H17: at (1.936, 0.072, -0.487)

SMILES: CC#Cc1cc(=O)[nH]c(=O)[nH]1

Br1: at (-1.730, 0.965, -1.217)
C2: at (-0.763, -0.049, 0.081)
N3: at (0.275, 0.588, 0.864)
C4: at (0.649, -0.342, -0.184)
Br5: at (1.434, -1.991, 0.370)
H6: at (-1.403, -0.742, 0.605)
H7: at (0.444, 1.547, 0.578)
H8: at (1.095, 0.023, -1.096)

SMILES: Br[C@@H]1N[C@H]1Br

O1: at (-3.289, 4.216, 1.271)
C2: at (-4.026, 3.280, 1.112)
O3: at (-5.348, 3.424, 0.881)
C4: at (-3.638, 1.825, 1.172)
C5: at (-2.158, 1.628, 1.151)
C6: at (-1.550, 0.770, 0.328)
C7: at (-0.105, 0.518, 0.263)
C8: at (0.837, 1.392, 0.816)
C9: at (2.191, 1.097, 0.738)
C10: at (2.629, -0.061, 0.108)
C11: at (1.707, -0.949, -0.451)
C12: at (2.168, -2.178, -1.103)
C13: at (3.327, -2.877, -0.872)
C14: at (3.453, -4.033, -1.685)
C15: at (2.389, -4.197, -2.526)
S16: at (1.237, -2.947, -2.333)
C17: at (0.348, -0.641, -0.368)
H18: at (-5.521, 4.374, 0.882)
H19: at (-4.128, 1.297, 0.355)
H20: at (-4.073, 1.436, 2.098)
H21: at (-1.586, 2.219, 1.855)
H22: at (-2.158, 0.181, -0.352)
H23: at (0.514, 2.311, 1.283)
H24: at (2.913, 1.785, 1.155)
H25: at (3.687, -0.264, 0.025)
H26: at (4.048, -2.584, -0.125)
H27: at (4.289, -4.713, -1.645)
H28: at (2.223, -4.980, -3.245)
H29: at (-0.380, -1.327, -0.785)

SMILES: O=C(O)C/C=C/c1cccc(-c2cccs2)c1

C1: at (2.260, 1.177, 2.889)
S2: at (2.744, 1.018, 1.200)
O3: at (2.732, 2.319, 0.603)
O4: at (3.921, 0.200, 1.141)
C5: at (1.421, 0.062, 0.445)
C6: at (1.468, -1.343, 1.019)
O7: at (0.653, -1.744, 1.814)
C8: at (0.058, 0.741, 0.572)
C9: at (-0.914, 0.190, -0.438)
C10: at (-1.792, -0.841, -0.103)
C11: at (-2.663, -1.362, -1.049)
C12: at (-2.660, -0.852, -2.348)
C13: at (-3.557, -1.390, -3.330)
N14: at (-4.280, -1.826, -4.123)
C15: at (-1.787, 0.180, -2.695)
C16: at (-0.922, 0.692, -1.740)
H17: at (1.351, 1.766, 2.951)
H18: at (2.129, 0.189, 3.324)
H19: at (3.083, 1.699, 3.372)
H20: at (1.755, 0.029, -0.596)
H21: at (2.309, -1.968, 0.690)
H22: at (0.190, 1.811, 0.413)
H23: at (-0.325, 0.580, 1.579)
H24: at (-1.785, -1.240, 0.901)
H25: at (-3.344, -2.159, -0.788)
H26: at (-1.795, 0.573, -3.699)
H27: at (-0.249, 1.498, -2.006)

SMILES: CS(=O)(=O)[C@@H](C=O)Cc1ccc(C#N)cc1